# Bond dissociation enthalpies (computed, gas phase, 298.15 K, ±1.8 kJ/mol)

## NC(=O)C1C=C1

{"bond": "C-N", "radicals_formed": "[NH2] (amino radical) + O=[C]C1C=C1", "bond_dissociation_enthalpy_kj_per_mol": 411}
{"bond": "C-C", "radicals_formed": "N[C]=O + [CH]1C=C1", "bond_dissociation_enthalpy_kj_per_mol": 377}
{"bond": "N-H", "radicals_formed": "[NH]C(=O)C1C=C1 + [H] (hydrogen atom)", "bond_dissociation_enthalpy_kj_per_mol": 467}
{"bond": "C-H", "radicals_formed": "NC(=O)[C]1C=C1 + [H] (hydrogen atom)", "bond_dissociation_enthalpy_kj_per_mol": 415}
{"bond": "C-H", "radicals_formed": "NC(=O)C1[C]=C1 + [H] (hydrogen atom)", "bond_dissociation_enthalpy_kj_per_mol": 457}

## NC1=CC1

{"bond": "C-N", "radicals_formed": "[NH2] (amino radical) + [C]1=CC1", "bond_dissociation_enthalpy_kj_per_mol": 429}
{"bond": "N-H", "radicals_formed": "[NH]C1=CC1 + [H] (hydrogen atom)", "bond_dissociation_enthalpy_kj_per_mol": 365}
{"bond": "C-H", "radicals_formed": "NC1=[C]C1 + [H] (hydrogen atom)", "bond_dissociation_enthalpy_kj_per_mol": 466}
{"bond": "C-H", "radicals_formed": "NC1=C[CH]1 + [H] (hydrogen atom)", "bond_dissociation_enthalpy_kj_per_mol": 398}

## NC1=CC1c1ccco1

{"bond": "C-N", "radicals_formed": "[NH2] (amino radical) + [C]1=CC1c1ccco1", "bond_dissociation_enthalpy_kj_per_mol": 415}
{"bond": "C-C", "radicals_formed": "NC1=C[CH]1 + [c]1ccco1", "bond_dissociation_enthalpy_kj_per_mol": 457}
{"bond": "N-H", "radicals_formed": "[NH]C1=CC1c1ccco1 + [H] (hydrogen atom)", "bond_dissociation_enthalpy_kj_per_mol": 373}
{"bond": "C-H", "radicals_formed": "NC1=[C]C1c1ccco1 + [H] (hydrogen atom)", "bond_dissociation_enthalpy_kj_per_mol": 455}
{"bond": "C-H", "radicals_formed": "NC1=C[C]1c1ccco1 + [H] (hydrogen atom)", "bond_dissociation_enthalpy_kj_per_mol": 368}
{"bond": "C-H", "radicals_formed": "NC1=CC1c1[c]cco1 + [H] (hydrogen atom)", "bond_dissociation_enthalpy_kj_per_mol": 502}
{"bond": "C-H", "radicals_formed": "NC1=CC1c1c[c]co1 + [H] (hydrogen atom)", "bond_dissociation_enthalpy_kj_per_mol": 499}
{"bond": "C-H", "radicals_formed": "NC1=CC1c1cc[c]o1 + [H] (hydrogen atom)", "bond_dissociation_enthalpy_kj_per_mol": 500}